Distorted molecules, calculated forces (meV/Å, ±9) and positions (Å). Atoms in the order of the SMILES, hydrogens last

# c1csc(CO[SiH2]C2CCC2)c1

Energy above the relaxed shape: 3758 meV

atom Fx Fy Fz x y z
C1 2637 -1468 4848 -3.033 0.474 0.063
C2 1428 4002 -4190 -2.625 1.380 -0.748
S3 -653 -443 598 -1.152 2.189 -0.257
C4 -1082 608 -4927 -1.120 1.256 1.281
C5 4051 -2465 6107 -0.005 1.411 2.076
O6 -2647 1789 -300 1.422 1.016 1.665
Si7 392 -4088 -173 1.798 -0.507 1.364
C8 5312 3461 1934 1.451 -1.249 -0.390
C9 3778 -7109 -361 1.867 -0.034 -1.557
C10 -2923 3000 3194 0.848 -0.779 -2.414
C11 -790 -1427 -5663 0.158 -1.329 -0.942
C12 -2465 1000 -2765 -2.089 0.336 1.269
H13 -2345 -1737 -177 -3.874 -0.068 -0.084
H14 627 -744 1703 -3.075 1.734 -1.739
H15 403 1830 -1943 -0.196 0.660 3.024
H16 -53 377 -226 0.157 2.380 2.518
H17 416 1069 -315 1.019 -1.514 2.286
H18 -738 403 -288 3.271 -0.719 1.699
H19 -28 -129 274 2.115 -2.075 -0.637
H20 -886 3315 803 1.709 0.878 -1.174
H21 -1799 1037 1032 2.950 -0.227 -1.975
H22 244 -236 -1162 1.217 -1.661 -2.865
H23 41 -1764 -1000 0.252 0.061 -2.858
H24 -911 659 1144 -0.166 -2.348 -1.225
H25 -1720 504 455 -0.461 -0.563 -0.601
H26 -289 -1444 1399 -2.272 -0.284 2.073

# NC1=C[C@H](c2ccc(C(F)(F)F)cc2)C1

Energy above the relaxed shape: 296 meV

atom Fx Fy Fz x y z
N1 143 -73 -3 -0.901 3.108 -3.036
C2 -801 747 568 -0.802 1.881 -2.417
C3 -621 -69 79 -1.636 1.043 -1.777
C4 -358 10 878 -0.596 -0.057 -1.658
C5 -127 -125 116 -0.183 -0.493 -0.282
C6 16 -56 22 -0.020 0.443 0.743
C7 -10 49 -36 0.393 0.049 2.006
C8 4 -55 -13 0.642 -1.296 2.264
C9 -6 -10 35 1.040 -1.718 3.644
F10 -7 1 -8 1.650 -2.908 3.655
F11 17 6 -15 -0.022 -1.821 4.460
F12 -4 9 0 1.874 -0.839 4.214
C13 13 13 -2 0.477 -2.241 1.261
C14 -8 33 20 0.070 -1.835 -0.005
C15 1721 -1696 -4403 0.339 0.978 -2.288
H16 -24 -5 -7 -0.052 3.648 -3.043
H17 -25 -8 4 -1.703 3.658 -2.779
H18 -50 -40 -97 -2.673 1.089 -1.478
H19 152 106 -95 -0.800 -0.937 -2.272
H20 -6 21 7 -0.225 1.486 0.541
H21 -4 1 9 0.524 0.782 2.790
H22 4 -5 1 0.670 -3.284 1.465
H23 -3 -5 -9 -0.053 -2.571 -0.788
H24 681 419 912 1.215 1.264 -1.769
H25 -696 729 2034 0.738 0.607 -3.357

# COC(=O)[C@H]1C=CCC[C@H]1Cl

Energy above the relaxed shape: 10751 meV

atom Fx Fy Fz x y z
C1 -9198 9182 -16820 -1.274 -3.292 -0.761
O2 -2354 -1956 1319 -0.760 -1.894 -1.156
C3 5600 -3804 5249 -1.335 -1.079 -0.205
O4 -720 2796 -2882 -1.836 -1.638 0.811
C5 -20522 -453 -198 -0.303 0.124 -0.051
C6 -3872 2838 7465 -0.760 0.991 0.928
C7 3533 3120 -1779 0.019 1.836 1.602
C8 3741 1802 4942 1.328 2.140 0.824
C9 1546 1298 -3413 1.494 1.500 -0.457
C10 12462 3056 -2030 0.818 0.146 -0.568
Cl11 3965 -3874 2826 1.608 -0.795 0.557
H12 -179 1351 1537 -1.087 -3.885 -1.776
H13 1890 -126 878 -2.416 -3.249 -0.803
H14 7994 -8956 11982 -0.884 -3.830 -0.234
H15 1346 1122 66 -1.227 0.403 -0.902
H16 2005 -1198 -2760 -1.780 0.985 1.617
H17 -1241 -2111 -1123 -0.013 2.654 2.421
H18 -1276 -947 -293 1.628 3.239 0.775
H19 -2028 -350 -1703 2.267 1.931 1.598
H20 -1925 1013 -749 1.019 2.084 -1.194
H21 -1038 -1606 2257 2.490 1.715 -1.085
H22 271 -2197 -4772 1.057 -0.118 -1.476